Calculated geometry and vibrations (isolated molecules, Å, at the energy minimum)

**N#C[C@H]1NC(=O)NC1=O, C4H3N3O2**

12
C4H3N3O2
N 1.89 1.36 1.99
C 1.32 1.07 1.03
C 0.63 0.67 -0.20
N 0.77 -0.74 -0.50
C -0.42 -1.42 -0.35
O -0.60 -2.60 -0.40
N -1.40 -0.44 -0.14
C -0.90 0.83 -0.05
O -1.50 1.86 0.10
H 0.97 1.31 -1.02
H 1.63 -1.23 -0.38
H -2.38 -0.67 -0.07

Vibrational wavenumbers, cm⁻¹: 72, 134, 138, 260, 374, 408, 440, 497, 564, 585, 638, 706, 732, 764, 898, 987, 1000, 1128, 1207, 1267, 1342, 1366, 1405, 1425, 1838, 1876, 2298, 3084, 3654, 3659
Zero-point energy: 2.154 eV
Entropy at 298.15 K (vibrations below 60 cm^-1 counted as 60): 363.4 J/(mol K)
Rotational constants (GHz): 2.644, 1.491, 1.059

**CP(C)COC(=O)/C=C\N, C6H12NO2P**

22
C6H12NO2P
C 0.95 -1.07 -1.70
P -0.76 -1.70 -1.86
C -1.53 -0.28 -2.73
C -1.39 -1.37 -0.15
O -1.17 -0.03 0.31
C -0.13 0.15 1.16
O 0.58 -0.77 1.54
C 0.03 1.54 1.53
C 1.03 1.93 2.36
N 1.95 1.12 2.92
H 0.98 -0.04 -1.33
H 1.52 -1.71 -1.03
H 1.42 -1.10 -2.68
H -1.33 0.66 -2.22
H -1.13 -0.23 -3.74
H -2.61 -0.43 -2.80
H -2.47 -1.50 -0.16
H -0.94 -2.08 0.54
H -0.65 2.27 1.13
H 1.12 2.98 2.62
H 2.63 1.49 3.55
H 1.89 0.14 2.73

Vibrational wavenumbers, cm⁻¹: 46, 57, 69, 115, 140, 170, 200, 208, 232, 248, 266, 326, 368, 389, 462, 566, 670, 690, 719, 729, 739, 747, 799, 802, 843, 914, 926, 970, 974, 1007, 1025, 1102, 1158, 1234, 1298, 1316, 1325, 1330, 1346, 1448, 1460, 1471, 1477, 1481, 1485, 1589, 1684, 1725, 3031, 3034, 3070, 3117, 3125, 3125, 3136, 3136, 3189, 3245, 3554, 3751
Zero-point energy: 4.889 eV
Entropy at 298.15 K (vibrations below 60 cm^-1 counted as 60): 462.4 J/(mol K)
Rotational constants (GHz): 2.499, 0.560, 0.542

**CO/C(CC(C)=O)=N/CCc1ccccc1, C13H17NO2**

33
C13H17NO2
C 1.43 -3.01 0.79
O 1.77 -1.69 0.38
C 0.79 -1.01 -0.26
C 1.28 0.35 -0.68
C 1.67 0.38 -2.15
C 2.65 -0.67 -2.61
O 1.22 1.22 -2.90
N -0.34 -1.55 -0.45
C -1.39 -0.80 -1.13
C -2.44 -0.32 -0.12
C -1.88 0.74 0.79
C -1.90 2.08 0.40
C -1.31 3.06 1.19
C -0.69 2.71 2.39
C -0.67 1.38 2.79
C -1.26 0.40 1.99
H 2.34 -3.41 1.24
H 1.13 -3.61 -0.07
H 0.62 -3.00 1.50
H 2.16 0.58 -0.08
H 0.52 1.11 -0.51
H 3.53 -0.67 -1.98
H 2.92 -0.49 -3.65
H 2.19 -1.66 -2.52
H -1.87 -1.48 -1.83
H -1.01 0.05 -1.70
H -3.29 0.07 -0.67
H -2.78 -1.18 0.46
H -2.38 2.36 -0.53
H -1.34 4.10 0.88
H -0.23 3.47 3.00
H -0.19 1.10 3.72
H -1.24 -0.63 2.30

Vibrational wavenumbers, cm⁻¹: 20, 29, 41, 44, 59, 94, 116, 127, 135, 192, 215, 256, 287, 311, 353, 384, 412, 454, 462, 502, 507, 527, 579, 620, 629, 696, 713, 768, 781, 807, 841, 861, 872, 909, 934, 978, 988, 1005, 1006, 1019, 1040, 1050, 1055, 1084, 1106, 1113, 1172, 1173, 1184, 1198, 1210, 1228, 1232, 1255, 1266, 1293, 1332, 1336, 1360, 1366, 1389, 1399, 1464, 1470, 1478, 1485, 1486, 1488, 1489, 1508, 1525, 1534, 1631, 1653, 1730, 1773, 3025, 3046, 3048, 3054, 3074, 3082, 3101, 3116, 3131, 3149, 3166, 3167, 3168, 3174, 3186, 3195, 3206
Zero-point energy: 7.574 eV
Entropy at 298.15 K (vibrations below 60 cm^-1 counted as 60): 542.3 J/(mol K)
Rotational constants (GHz): 0.703, 0.390, 0.339

**COC(=O)c1cccc(/C=C/[SiH3])c1, C10H12O2Si**

25
C10H12O2Si
C -3.49 -3.23 -0.83
O -2.92 -2.16 -0.07
C -1.76 -1.70 -0.56
O -1.23 -2.14 -1.55
C -1.20 -0.60 0.26
C -1.85 -0.11 1.39
C -1.28 0.93 2.12
C -0.06 1.46 1.72
C 0.61 0.98 0.60
C 1.90 1.58 0.23
C 2.71 1.20 -0.78
Si 4.31 2.06 -1.13
C 0.02 -0.06 -0.13
H -3.70 -2.90 -1.85
H -2.81 -4.07 -0.87
H -4.41 -3.49 -0.32
H -2.80 -0.53 1.69
H -1.78 1.32 2.99
H 0.38 2.27 2.29
H 2.21 2.40 0.86
H 2.40 0.37 -1.41
H 4.32 2.64 -2.48
H 5.44 1.11 -1.03
H 4.49 3.13 -0.13
H 0.50 -0.46 -1.01

Vibrational wavenumbers, cm⁻¹: 29, 44, 74, 86, 112, 138, 161, 167, 208, 219, 263, 331, 355, 402, 428, 489, 510, 587, 645, 646, 685, 700, 762, 804, 819, 835, 850, 914, 940, 948, 949, 955, 975, 1002, 1016, 1017, 1034, 1112, 1137, 1186, 1187, 1214, 1227, 1244, 1306, 1325, 1347, 1357, 1472, 1486, 1496, 1508, 1515, 1624, 1652, 1657, 1780, 2245, 2248, 2252, 3067, 3125, 3136, 3150, 3176, 3181, 3200, 3208, 3225
Zero-point energy: 5.216 eV
Entropy at 298.15 K (vibrations below 60 cm^-1 counted as 60): 491.6 J/(mol K)
Rotational constants (GHz): 1.392, 0.299, 0.247

**C[S@](=O)NC(=O)NC(N)=O, C3H7N3O3S**

17
C3H7N3O3S
C -1.71 0.00 2.59
S -0.25 0.99 2.25
O -0.75 2.34 1.96
N 0.05 0.17 0.79
C 1.29 0.30 0.22
O 2.28 0.72 0.78
N 1.38 -0.13 -1.11
C 0.37 -0.57 -1.95
N 0.79 -0.89 -3.20
O -0.79 -0.70 -1.60
H -2.13 0.40 3.51
H -2.41 0.12 1.77
H -1.42 -1.04 2.72
H -0.71 -0.07 0.15
H 2.32 -0.08 -1.46
H 1.65 -0.51 -3.56
H 0.05 -1.05 -3.86

Vibrational wavenumbers, cm⁻¹: 42, 56, 97, 113, 128, 225, 246, 282, 324, 350, 374, 431, 453, 476, 567, 628, 685, 691, 710, 767, 781, 844, 952, 962, 998, 1087, 1115, 1168, 1245, 1326, 1338, 1458, 1472, 1498, 1532, 1642, 1776, 1800, 3049, 3156, 3169, 3419, 3605, 3632, 3730
Zero-point energy: 3.372 eV
Entropy at 298.15 K (vibrations below 60 cm^-1 counted as 60): 436.9 J/(mol K)
Rotational constants (GHz): 2.247, 0.652, 0.555